# Tautomeric equilibria (computed, isolated molecules, 298.15 K, ±0.4 kcal/mol)

tautomer A: tautomer B | ΔH (A to B) (kcal/mol) | ΔG (A to B) (kcal/mol)
NC(=O)CNC(=O)CC(N)=O: NC(O)=CN=C(O)C=C(N)O | 42.8 | 43.5
NC(=O)CNC(=O)CC(N)=O: N=C(O)C=C(O)NC=C(N)O | 46.0 | 46.8
NC(=O)CNC(=O)CC(N)=O: N=C(O)CNC(=O)C=C(N)O | 19.2 | 20.5
CN(C)C(NC(=O)c1ccccc1)S(C)(=O)=O: CN(C)C(N=C(O)c1ccccc1)S(C)(=O)=O | 8.4 | 8.9
CC(=O)c1cc(C)n[nH]1: CC(=O)C1C=C(C)N=N1 | 30.6 | 30.8
CC(=O)c1cc(C)n[nH]1: C=C(O)c1cc(C)[nH]n1 | 11.1 | 11.9
CC(=O)c1cc(C)n[nH]1: CC1=CC(=C(C)O)N=N1 | 22.7 | 23.5
CC(=O)c1cc(C)n[nH]1: CC(=O)c1cc(C)[nH]n1 | 0.8 | 0.8